Reaction energies (computed, isolated molecules, 298.15 K, ±2 kJ/mol)

reaction	reaction enthalpy (kJ/mol)	Gibbs energy of reaction (kJ/mol)
COCNC(=O)NCN + O ⇌ COCN + NCNC(=O)O	12	5
COCNC(=O)NCN + O ⇌ COCNC(=O)O + NCN	21	16
COCNC(=O)NCN + ClCl ⇌ COC(Cl)NC(=O)NCN + Cl	-128	-126
COCNC(=O)NCN + ClCl ⇌ NCNC(=O)NCOCCl + Cl	-131	-124
COCNC(=O)NCO + ClCl ⇌ O=C(NCO)NCOCCl + Cl	-130	-127
COCNC(=O)NCO ⇌ COCNC(=O)NC=O + [H][H]	27	-8
COCNC(=O)NCO + ClCl ⇌ COCNC(=O)NC(O)Cl + Cl	-117	-116
COCNC(=O)NCO + O ⇌ COCNC(=O)O + NCO	19	12
COCNC(=O)NCO + O ⇌ COCN + O=C(O)NCO	14	7
COCNC(N)=O + O ⇌ COCNC(=O)O + N	-2	-2
COCNC(N)=O + ClCl ⇌ COC(Cl)NC(N)=O + Cl	-132	-130
COCNC(N)=O + ClCl ⇌ NC(=O)NCOCCl + Cl	-130	-127
COCNC(N)=O + O ⇌ COCN + NC(=O)O	12	6
CONC(=O)NB(O)O + O ⇌ CON + O=C(O)NB(O)O	11	4
CONC(=O)NB(O)O + O ⇌ CONC(=O)O + NB(O)O	40	31
CONC(=O)NB(O)O + ClCl ⇌ O=C(NOCCl)NB(O)O + Cl	-126	-123
CONC(=O)NBr + O ⇌ CONC(=O)O + NBr	0	-4
CONC(=O)NBr + O ⇌ CON + O=C(O)NBr	15	8
CONC(=O)NBr + ClCl ⇌ O=C(NBr)NOCCl + Cl	-128	-125
CONC(N)=O + O ⇌ CON + NC(=O)O	9	2
CONC(N)=O + O ⇌ CONC(=O)O + N	15	15
CONC(N)=O + ClCl ⇌ NC(=O)NOCCl + Cl	-129	-127